Computed conformers (gas phase, atoms numbered as in the SMILES, hydrogens last, ±0.1 kcal/mol)

CS(=O)(=O)[C@@H]1CCCS[C@@H]2S[C@H]21

conformer	shape	relative energy (kcal/mol)
1	C1-S2-C5-C6 -177°	0.00
2	C1-S2-C5-C6 178°	0.68
3	C1-S2-C5-C6 -60°	2.61
4	C1-S2-C5-C6 75°	2.85
5	C1-S2-C5-C6 60°	3.75

CS(=O)(=O)[C@@H]1CCCS[C@H]2S[C@@H]21

conformer	shape	relative energy (kcal/mol)
1	C1-S2-C5-C6 -175°	0.00
2	C1-S2-C5-C6 -172°	0.28
3	C1-S2-C5-C6 -57°	2.62
4	C1-S2-C5-C6 69°	2.69
5	C1-S2-C5-C6 -63°	4.28

CC[C@@H](N)c1ccncc1

conformer	shape	relative energy (kcal/mol)
1	C1-C2-C3-N4 177°; C2-C3-N4-H17 -58°; C2-C3-C5-C6 102°	0.00
2	C1-C2-C3-N4 62°; C2-C3-N4-H17 -62°; C2-C3-C5-C6 92°	0.25
3	C1-C2-C3-N4 174°; C2-C3-N4-H17 176°; C2-C3-C5-C6 113°	0.79
4	C1-C2-C3-N4 62°; C2-C3-N4-H17 177°; C2-C3-C5-C6 -75°	1.15
5	C1-C2-C3-N4 -63°; C2-C3-N4-H17 62°; C2-C3-C5-C6 74°	1.36